**Reaction enthalpies from bond strengths, computed (gas phase, 298.15 K, bond dissociation enthalpies in kJ/mol, ±2 kJ/mol)**

NCN1CCC(F)CC1=O + hydrogen chloride (Cl) → NCl + CN1CCC(F)CC1=O: ΔH 129 kJ/mol
  broken: N-C in NCN1CCC(F)CC1=O 346, Cl-H in hydrogen chloride (Cl) 431
  formed: N-Cl in NCl 256, C-H in CN1CCC(F)CC1=O 392